## (MgF2)3 clusters (from a machine-learned potential, ±0.05 eV), calculated

isomer: A, B, C, D, E, F, G
shape: long, flattened, long, flat, compact, compact, long
neighbours per atom: 2.2, 2.7, 2.2, 2.0, 2.9, 2.7, 2.4
relative energy (eV): 0.0, 0.3, 0.4, 0.5, 0.7, 0.7, 0.9

Isomer A (Å):
Mg -1.638 -1.548 1.735
F 1.322 1.301 0.119
F 3.446 1.754 -2.480
Mg 0.295 -0.278 0.120
Mg 2.246 0.977 -1.487
F -1.578 -0.331 0.303
F -2.841 -2.335 2.717
F 0.233 -1.490 1.560
F 1.219 -0.599 -1.489

Neighbours:
F: 4 with 2 Mg, 2 with 1 Mg
Mg: 2 with 3 F, 1 with 4 F

Isomer B (Å):
9
Mg3F6
F       1.582      1.116      1.760
Mg     -1.741     -1.572      0.395
F       0.271     -1.790      0.465
F      -2.954     -1.725      1.635
F      -0.864      0.075     -0.408
F      -1.520     -2.269     -1.402
F       1.572     -0.350     -1.307
Mg      0.052     -1.345     -1.486
Mg      0.964      0.116      0.474

Neighbours:
F: 2 with 1 Mg, 2 with 3 Mg, 2 with 2 Mg
Mg: 3 with 4 F

Isomer C (Å):
F -1.371 1.242 3.753
F -0.334 0.080 -1.732
Mg -0.615 0.946 2.216
Mg 0.071 -1.718 -1.232
F -0.515 -3.317 -1.603
F 0.535 1.916 1.057
Mg 0.693 0.637 -0.280
F -0.499 -0.384 0.897
F 1.673 -0.923 -0.562

Neighbours:
F: 4 with 2 Mg, 2 with 1 Mg
Mg: 2 with 3 F, 1 with 4 F

---

## (ZnS)6 clusters (±0.05 eV)

| isomer | shape | neighbours per atom | relative energy (eV) |
| --- | --- | --- | --- |
| A | round | 3.0 | 0.0 |
| B | round | 2.7 | 0.8 |
| C | compact | 2.7 | 1.0 |
| D | round | 2.7 | 1.0 |
| E | compact | 2.3 | 1.1 |
| F | compact | 2.7 | 1.3 |
| G | long | 2.3 | 1.4 |
| H | flattened | 2.0 | 1.5 |

Isomer A (Å):
Zn (0.69, 1.06, 1.24); Zn (-2.01, -0.14, -0.27); Zn (0.04, 1.31, -1.45); Zn (-0.43, -1.96, -1.65); S (-1.89, -2.34, 0.24); Zn (0.22, -2.22, 1.04); S (-1.29, 1.86, 0.49); Zn (2.27, -0.76, -0.14); S (1.55, -2.76, -0.90); S (2.15, 1.43, -0.65); S (1.57, -0.80, 2.17); S (-1.31, -0.10, -2.58)

Neighbours:
S: 6 with 3 Zn
Zn: 6 with 3 S

Isomer B (Å):
S -1.399 2.264 -0.152
S -2.983 -1.625 0.325
Zn 0.553 1.468 -0.295
Zn -1.603 -2.543 -1.258
S 0.248 -3.358 -0.151
S 0.095 -1.340 3.217
Zn -1.995 0.192 -0.708
S 2.301 0.109 -0.157
Zn 0.885 -1.442 -1.203
Zn 1.453 -0.724 1.718
Zn -1.043 -2.121 1.471
S -0.825 -0.806 -2.561

Neighbours:
S: 4 with 3 Zn, 2 with 2 Zn
Zn: 4 with 3 S, 2 with 2 S

Isomer C (Å):
atom,x,y,z
S,-1.938,1.081,-0.727
Zn,-0.173,1.939,0.454
Zn,1.897,-0.483,0.725
Zn,1.074,0.355,3.192
S,-0.845,1.222,2.638
Zn,-0.476,-0.364,-1.839
Zn,-1.291,-0.356,0.974
S,2.046,1.845,-0.056
S,2.868,-0.677,2.732
Zn,1.661,1.303,-2.133
S,0.728,0.156,-3.648
S,0.159,-1.768,-0.061

Neighbours:
S: 4 with 3 Zn, 2 with 2 Zn
Zn: 4 with 3 S, 2 with 2 S